Effects of one substituent (calculated, gas phase, 298.15 K, ±0.5 kcal/mol)

**Bond dissociation enthalpy**

| substituent | molecule | product | bond dissociation enthalpy (kcal/mol) |
| --- | --- | --- | --- |
| silyl | CC(=O)OC(C#N)C[SiH3] | CC(=O)O[C](C#N)C[SiH3] + [H] | 90.2 |
| tert-butyl | CC(=O)OC(C#N)CC(C)(C)C | CC(=O)O[C](C#N)CC(C)(C)C + [H] | 90.6 |
| H | CC(=O)OC(C)C#N | C[C](C#N)OC(C)=O + [H] | 92.1 |
| nitro | CC(=O)OC(C#N)C[N+](=O)[O-] | CC(=O)O[C](C#N)C[N+](=O)[O-] + [H] | 92.5 |
| 4-aminophenyl | CC(=O)OC(C#N)Cc1ccc(N)cc1 | CC(=O)O[C](C#N)Cc1ccc(N)cc1 + [H] | 92.9 |
| vinyl | C=CCC(C#N)OC(C)=O | C=CC[C](C#N)OC(C)=O + [H] | 92.9 |

**Deprotonation enthalpy**

| substituent | molecule | product | deprotonation enthalpy (kcal/mol) |
| --- | --- | --- | --- |
| carboxymethyl | O=C(O)CCC(O)C(=O)O | O=C(O)CC[C-](O)C(=O)O | 351.7 |
| mercapto | O=C(O)C(O)CS | O=C(O)[C-](O)CS | 359.6 |
| acetyl | CC(=O)CC(O)C(=O)O | CC(=O)C[C-](O)C(=O)O | 360.2 |
| tert-butyl | CC(C)(C)CC(O)C(=O)O | CC(C)(C)C[C-](O)C(=O)O | 363.6 |
| 2-furyl | O=C(O)C(O)Cc1ccco1 | O=C(O)[C-](O)Cc1ccco1 | 365.7 |
| H | CC(O)C(=O)O | C[C-](O)C(=O)O | 368.9 |